**Conformers (calculated, gas phase, atoms numbered as in the SMILES, hydrogens last, machine-learned potential, ±0.1 kcal/mol)**

C#C[C@@]1(/C=C/c2cc[nH]n2)C[C@@](OCBr)(N(NC)C(N)=O)[C@@H]1C:

| conformer | shape | energy above the lowest (kcal/mol) |
| --- | --- | --- |
| 1 | C2-C3-C4-C5 -2°; C4-C5-C6-C7 -180°; C11-C12-O13-C14 69°; C12-O13-C14-Br15 92°; C11-C12-N16-N17 -34°; hydrogen bond N20-H···O13 2.27 Å | 0.00 |
| 2 | C2-C3-C4-C5 138°; C4-C5-C6-C7 2°; C11-C12-O13-C14 -175°; C12-O13-C14-Br15 -94°; C11-C12-N16-N17 142° | 0.54 |
| 3 | C2-C3-C4-C5 -4°; C4-C5-C6-C7 1°; C11-C12-O13-C14 -174°; C12-O13-C14-Br15 -104°; C11-C12-N16-N17 114°; hydrogen bond N20-H···O13 2.27 Å | 1.65 |
| 4 | C2-C3-C4-C5 128°; C4-C5-C6-C7 -2°; C11-C12-O13-C14 70°; C12-O13-C14-Br15 -163°; C11-C12-N16-N17 148° | 2.51 |
| 5 | C2-C3-C4-C5 133°; C4-C5-C6-C7 -1°; C11-C12-O13-C14 -172°; C12-O13-C14-Br15 140°; C11-C12-N16-N17 -64° | 3.67 |

C#C[C@@]1(/C=C/c2cc[nH]n2)C[C@@](OCBr)(N(NC)C(N)=O)[C@H]1C:

| conformer | shape | energy above the lowest (kcal/mol) |
| --- | --- | --- |
| 1 | C2-C3-C4-C5 2°; C4-C5-C6-C7 1°; C11-C12-O13-C14 70°; C12-O13-C14-Br15 103°; C11-C12-N16-N17 4°; hydrogen bond N20-H···O13 2.13 Å | 0.00 |
| 2 | C2-C3-C4-C5 121°; C4-C5-C6-C7 5°; C11-C12-O13-C14 67°; C12-O13-C14-Br15 102°; C11-C12-N16-N17 4°; hydrogen bond N20-H···O13 2.11 Å | 0.69 |
| 3 | C2-C3-C4-C5 -5°; C4-C5-C6-C7 -177°; C11-C12-O13-C14 -165°; C12-O13-C14-Br15 -98°; C11-C12-N16-N17 -56° | 1.29 |
| 4 | C2-C3-C4-C5 0°; C4-C5-C6-C7 -5°; C11-C12-O13-C14 65°; C12-O13-C14-Br15 -111°; C11-C12-N16-N17 158° | 1.39 |
| 5 | C2-C3-C4-C5 -104°; C4-C5-C6-C7 5°; C11-C12-O13-C14 64°; C12-O13-C14-Br15 -107°; C11-C12-N16-N17 157° | 3.70 |

C#C[C@@]1(/C=C/c2cc[nH]n2)C[C@](OCBr)(N(NC)C(N)=O)[C@@H]1C:

| conformer | shape | energy above the lowest (kcal/mol) |
| --- | --- | --- |
| 1 | C2-C3-C4-C5 -9°; C4-C5-C6-C7 0°; C11-C12-O13-C14 -60°; C12-O13-C14-Br15 -98°; C11-C12-N16-N17 -14°; hydrogen bond N20-H···O13 2.05 Å | 0.00 |
| 2 | C2-C3-C4-C5 100°; C4-C5-C6-C7 4°; C11-C12-O13-C14 167°; C12-O13-C14-Br15 98°; C11-C12-N16-N17 34° | 2.05 |
| 3 | C2-C3-C4-C5 -4°; C4-C5-C6-C7 1°; C11-C12-O13-C14 160°; C12-O13-C14-Br15 -158°; C11-C12-N16-N17 39° | 2.67 |
| 4 | C2-C3-C4-C5 120°; C4-C5-C6-C7 0°; C11-C12-O13-C14 -36°; C12-O13-C14-Br15 -67°; C11-C12-N16-N17 -159° | 2.96 |
| 5 | C2-C3-C4-C5 124°; C4-C5-C6-C7 4°; C11-C12-O13-C14 171°; C12-O13-C14-Br15 107°; C11-C12-N16-N17 -129° | 4.63 |

C#C[C@@]1(/C=C/c2cc[nH]n2)C[C@](OCBr)(N(NC)C(N)=O)[C@H]1C:

| conformer | shape | energy above the lowest (kcal/mol) |
| --- | --- | --- |
| 1 | C2-C3-C4-C5 122°; C4-C5-C6-C7 3°; C11-C12-O13-C14 -68°; C12-O13-C14-Br15 -97°; C11-C12-N16-N17 -165° | 0.00 |
| 2 | C2-C3-C4-C5 -3°; C4-C5-C6-C7 -177°; C11-C12-O13-C14 175°; C12-O13-C14-Br15 103°; C11-C12-N16-N17 -114° | 1.36 |
| 3 | C2-C3-C4-C5 -4°; C4-C5-C6-C7 0°; C11-C12-O13-C14 -27°; C12-O13-C14-Br15 -69°; C11-C12-N16-N17 144° | 1.48 |
| 4 | C2-C3-C4-C5 97°; C4-C5-C6-C7 5°; C11-C12-O13-C14 -85°; C12-O13-C14-Br15 82°; C11-C12-N16-N17 10° | 2.40 |
| 5 | C2-C3-C4-C5 122°; C4-C5-C6-C7 1°; C11-C12-O13-C14 -67°; C12-O13-C14-Br15 -102°; C11-C12-N16-N17 -4°; hydrogen bond N20-H···O13 2.15 Å | 2.95 |